Calculated reaction enthalpies from bond strengths (isolated molecules, 298.15 K, bond dissociation enthalpies in kJ/mol, ±2 kJ/mol)

CN(C)c1ccc(CO)s1 + F (hydrogen fluoride) → CN(C)c1ccc(F)s1 + CO (methanol); broken C-C in CN(C)c1ccc(CO)s1 437.7, F-H in F (hydrogen fluoride) 570.3; formed C-F in CN(C)c1ccc(F)s1 516.2, C-H in CO (methanol) 401.6; ΔH 1008.0 - 917.8 = 90.2 kJ/mol

CN(C)c1ccc(F)s1 + F (hydrogen fluoride) → FF (fluorine) + CN(C)c1cccs1 (2-dimethylaminothiophene); broken F-C in CN(C)c1ccc(F)s1 516.2, F-H in F (hydrogen fluoride) 570.3; formed F-F in FF (fluorine) 160.4, C-H in CN(C)c1cccs1 (2-dimethylaminothiophene) 491.8; ΔH 1086.5 - 652.2 = 434.3 kJ/mol

CN(C)c1ccc([N+](=O)[O-])s1 + N (ammonia) → CN(C)c1ccc(N)s1 + O=[NH+][O-]; broken C-N in CN(C)c1ccc([N+](=O)[O-])s1 324.6, N-H in N (ammonia) 448.6; formed C-N in CN(C)c1ccc(N)s1 432.4, N-H in O=[NH+][O-] 294.5; ΔH 773.2 - 726.9 = 46.3 kJ/mol